Vibrations, calculated (isolated molecules, harmonic)

C=C/C=C(/C(=O)c1ccc(N)cc1)S(C)(=O)=O, C12H13NO3S:

Vibrational wavenumbers, cm⁻¹: 23, 42, 51, 66, 104, 126, 154, 166, 197, 207, 226, 253, 269, 291, 324, 343, 352, 373, 384, 419, 421, 487, 496, 508, 548, 585, 629, 647, 671, 680, 713, 779, 795, 810, 833, 856, 860, 948, 966, 972, 978, 987, 988, 992, 1029, 1040, 1084, 1101, 1147, 1172, 1196, 1218, 1303, 1317, 1324, 1339, 1346, 1349, 1364, 1375, 1450, 1452, 1471, 1471, 1556, 1622, 1625, 1650, 1670, 1676, 1701, 3059, 3122, 3146, 3164, 3178, 3179, 3188, 3204, 3207, 3231, 3250, 3583, 3691
Zero-point energy: 6.309 eV
Entropy at 298.15 K (vibrations below 60 cm^-1 counted as 60): 547.4 J/(mol K)
Rotational constants (GHz): 0.730, 0.250, 0.215

C=C/C=C(/C(=O)c1ccc([N+](=O)[O-])cc1)[S@](C)=O, C12H11NO4S:

Vibrational wavenumbers, cm⁻¹: 15, 23, 36, 54, 60, 78, 119, 128, 148, 182, 193, 218, 230, 248, 286, 299, 339, 363, 382, 408, 415, 456, 519, 539, 574, 630, 646, 670, 685, 708, 716, 733, 792, 832, 852, 874, 888, 936, 954, 956, 971, 984, 991, 1004, 1025, 1033, 1086, 1105, 1120, 1131, 1195, 1208, 1283, 1321, 1322, 1326, 1340, 1347, 1385, 1436, 1450, 1454, 1464, 1528, 1588, 1629, 1646, 1652, 1682, 1720, 3049, 3129, 3151, 3154, 3172, 3189, 3210, 3210, 3238, 3239, 3250
Zero-point energy: 5.740 eV
Entropy at 298.15 K (vibrations below 60 cm^-1 counted as 60): 573.0 J/(mol K)
Rotational constants (GHz): 0.681, 0.188, 0.175

C=C/C=C(\C(=O)c1ccc([N+](=O)[O-])cc1)[S@](C)=O, C12H11NO4S:

Vibrational wavenumbers, cm⁻¹: 22, 33, 48, 65, 70, 91, 116, 142, 162, 188, 199, 224, 249, 269, 290, 316, 338, 353, 387, 418, 428, 460, 512, 525, 555, 634, 657, 676, 691, 693, 735, 751, 778, 838, 859, 870, 898, 953, 963, 967, 968, 985, 996, 1006, 1026, 1032, 1062, 1113, 1120, 1131, 1194, 1206, 1258, 1322, 1324, 1329, 1344, 1369, 1385, 1435, 1457, 1463, 1465, 1527, 1588, 1625, 1645, 1650, 1676, 1698, 3048, 3121, 3151, 3155, 3175, 3185, 3205, 3211, 3237, 3237, 3250
Zero-point energy: 5.753 eV
Entropy at 298.15 K (vibrations below 60 cm^-1 counted as 60): 565.6 J/(mol K)
Rotational constants (GHz): 0.792, 0.182, 0.166

C=C/C=C(\C(=O)c1ccccc1)N(C)C, C13H15NO:

Vibrational wavenumbers, cm⁻¹: 25, 46, 79, 91, 125, 139, 162, 181, 198, 212, 262, 293, 301, 355, 378, 403, 410, 442, 452, 527, 603, 624, 648, 672, 699, 713, 746, 820, 862, 869, 905, 919, 951, 961, 997, 1013, 1016, 1017, 1024, 1050, 1084, 1101, 1124, 1147, 1173, 1174, 1195, 1217, 1259, 1270, 1327, 1332, 1341, 1351, 1410, 1448, 1461, 1479, 1483, 1493, 1499, 1514, 1526, 1528, 1628, 1629, 1646, 1677, 1722, 2976, 2991, 3086, 3093, 3132, 3136, 3145, 3176, 3183, 3188, 3193, 3201, 3208, 3212, 3243
Zero-point energy: 6.794 eV
Entropy at 298.15 K (vibrations below 60 cm^-1 counted as 60): 505.5 J/(mol K)
Rotational constants (GHz): 0.858, 0.416, 0.356